Distorted molecules, calculated positions (bohr), displacements from the relaxed shape (bohr), forces (hartree/bohr, ±0.00018) and work on the way back, half of force times distance (hartree). Atoms in the order of the SMILES, hydrogens last

# COC(Cc1ccco1)(OC)C(N)=O

atom x y z dx dy dz Fx Fy Fz work
C1 0.778 -0.513 -4.136 0.000 0.000 0.000 0.0003 -0.0005 -0.0003 0.0000
O2 1.783 -0.300 -1.656 0.000 0.000 0.000 -0.0004 -0.0001 -0.0001 0.0000
C3 0.479 -1.691 0.203 0.000 0.000 0.000 0.0006 0.0005 0.0000 0.0000
C4 -2.298 -0.940 0.483 0.000 0.000 0.000 0.0003 0.0001 0.0001 0.0000
C5 -2.732 1.828 0.547 0.000 0.000 0.000 0.0032 0.0110 0.0072 0.0000
C6 -4.090 3.419 -0.936 0.000 0.000 0.000 0.0027 0.0079 0.0056 0.0000
C7 -3.779 5.897 0.108 0.000 0.000 0.000 0.0240 0.0075 0.0350 0.0000
C8 -2.191 5.717 2.250 0.060 0.102 0.109 -0.0637 -0.0884 -0.1102 0.0124
O9 -1.596 3.148 2.444 0.000 0.000 0.000 0.0052 0.0136 0.0105 0.0000
O10 0.424 -4.269 -0.366 0.000 0.000 0.000 0.0002 -0.0001 0.0001 0.0000
C11 2.821 -5.482 -0.299 0.000 0.000 0.000 -0.0003 0.0003 -0.0011 0.0000
C12 1.881 -1.241 2.732 0.000 0.000 0.000 -0.0002 -0.0002 0.0009 0.0000
N13 3.980 0.196 2.595 0.000 0.000 0.000 -0.0004 -0.0006 0.0002 0.0000
O14 1.111 -2.237 4.652 0.000 0.000 0.000 0.0004 0.0003 -0.0007 0.0000
H15 2.153 0.357 -5.388 0.000 0.000 0.000 -0.0002 -0.0001 0.0002 0.0000
H16 0.520 -2.489 -4.657 0.000 0.000 0.000 0.0001 0.0005 0.0001 0.0000
H17 -1.012 0.492 -4.300 0.000 0.000 0.000 0.0000 0.0000 0.0000 0.0000
H18 -3.341 -1.745 -1.097 0.000 0.000 0.000 -0.0001 0.0002 0.0000 0.0000
H19 -2.969 -1.841 2.208 0.000 0.000 0.000 -0.0001 0.0000 0.0002 0.0000
H20 -5.188 2.889 -2.561 0.000 0.000 0.000 -0.0005 0.0008 -0.0004 0.0000
H21 -4.584 7.638 -0.561 0.000 0.000 0.000 -0.0014 0.0001 -0.0019 0.0000
H22 -1.498 6.908 3.510 0.000 0.000 0.000 0.0303 0.0471 0.0538 0.0000
H23 2.525 -7.371 -1.039 0.000 0.000 0.000 0.0000 0.0001 0.0001 0.0000
H24 4.189 -4.483 -1.475 0.000 0.000 0.000 -0.0002 -0.0003 0.0002 0.0000
H25 3.523 -5.605 1.632 0.000 0.000 0.000 0.0002 0.0000 0.0007 0.0000
H26 4.816 0.688 4.224 0.000 0.000 0.000 0.0001 0.0001 0.0002 0.0000
H27 4.349 1.139 0.995 0.000 0.000 0.000 0.0000 0.0003 -0.0003 0.0000

Sum of the work: 0.0124 hartree. Energy above the relaxed shape: 0.0122 hartree

# C1CC([C@@H]2N[C@@H]2[C@@H]2CO2)C1

atom x y z dx dy dz Fx Fy Fz work
C1 -0.467 -3.749 -4.043 -0.097 0.063 -0.007 0.0017 -0.0545 -0.0131 0.0018
C2 -1.777 -3.957 -1.479 0.020 -0.124 0.012 -0.0044 0.0974 -0.0706 0.0065
C3 -0.471 -1.486 -0.923 -0.105 -0.101 -0.147 -0.0666 0.0519 0.1004 0.0065
C4 0.238 -1.075 1.792 -0.254 -0.011 -0.105 0.0916 -0.0624 0.0298 0.0129
N5 -1.156 0.086 3.785 -0.033 -0.126 -0.001 -0.0162 0.0290 -0.0223 0.0015
C6 1.216 1.340 2.731 -0.009 -0.083 -0.215 0.0377 -0.0538 0.1115 0.0099
C7 1.056 3.600 1.461 -0.026 -0.184 0.051 -0.0382 0.1403 -0.0815 0.0145
C8 -0.577 6.095 2.397 -0.176 0.152 0.105 0.0652 -0.0971 -0.1186 0.0193
O9 -1.417 4.256 0.077 -0.113 -0.108 -0.206 0.0384 0.0186 0.0656 0.0099
C10 1.358 -1.886 -2.716 -0.276 0.212 0.071 0.1558 -0.0821 -0.0887 0.0334
H11 0.079 -5.782 -4.714 -0.169 -0.170 0.097 0.0004 0.0452 -0.0002 0.0039
H12 -1.655 -2.749 -5.402 -0.227 0.038 0.071 0.0015 -0.0057 -0.0011 0.0003
H13 -3.666 -3.747 -1.360 0.185 0.035 0.156 -0.0672 -0.0029 -0.0021 0.0064
H14 -1.193 -5.211 -0.317 -0.020 0.190 -0.010 0.0455 -0.0932 0.0712 0.0097
H15 -1.538 0.168 -1.480 -0.108 -0.095 -0.081 -0.0158 0.0017 -0.0011 -0.0008
H16 1.637 -2.674 2.818 0.182 0.027 0.150 -0.0420 0.0298 -0.0402 0.0064
H17 -2.377 1.106 2.700 0.185 0.049 -0.129 -0.0228 0.0020 0.0114 0.0028
H18 2.718 1.355 4.520 0.022 -0.115 0.153 -0.0313 -0.0019 -0.0580 0.0047
H19 2.618 4.225 0.069 -0.067 0.065 -0.117 -0.0202 -0.0168 0.0297 0.0016
H20 0.325 7.702 1.603 0.211 -0.136 -0.121 -0.0084 0.0180 0.0088 0.0026
H21 -1.364 5.539 4.021 0.075 -0.222 -0.025 -0.0399 0.0011 0.0593 0.0024
H22 3.079 -3.234 -1.862 -0.063 -0.014 0.077 -0.0415 0.0315 -0.0163 -0.0005
H23 2.494 -0.660 -4.058 0.031 -0.079 -0.159 -0.0231 0.0039 0.0259 0.0026

Sum of the work: 0.1583 hartree. Energy above the relaxed shape: 0.1645 hartree